Bonds broken and formed (computed, isolated molecules, 298.15 K, bond dissociation enthalpies in kJ/mol, ±2 kJ/mol):

C=CCCC(O)O + hydrogen fluoride, F -> C=CCCC(O)F + water, O; broken C-O in C=CCCC(O)O 417.4, F-H in hydrogen fluoride, F 570.3; formed C-F in C=CCCC(O)F 495.3, O-H in water, O 496.4; ΔH 987.7 - 991.7 = -4.0 kJ/mol

C=CCCC(O)OC + methane, C -> C=CCCC(OC)OC + hydrogen, [H][H]; broken O-H in C=CCCC(O)OC 440.8, C-H in methane, C 438.0; formed O-C in C=CCCC(OC)OC 341.7, H-H in hydrogen, [H][H] 435.4; ΔH 878.8 - 777.1 = 101.7 kJ/mol

C=CCCC(O)[Si](C)(C)C + chloromethane, CCl -> CC(O)[Si](C)(C)C + C=CCCCl; broken C-C in C=CCCC(O)[Si](C)(C)C 336.4, C-Cl in chloromethane, CCl 349.7; formed C-C in CC(O)[Si](C)(C)C 337.7, C-Cl in C=CCCCl 355.4; ΔH 686.1 - 693.1 = -7.0 kJ/mol